Conformers, computed (isolated molecules, atoms numbered as in the SMILES, hydrogens last, machine-learned potential, ±0.004 eV)

C=Cc1ncc(CC[C@@H](C)c2coc([Si](C)(C)C)c2)[nH]1

conformer,shape,energy above the lowest (eV)
1,C1-C2-C3-N4 180°; C5-C6-C7-C8 116°; C6-C7-C8-C9 -58°; C7-C8-C9-C10 178°; C8-C9-C11-C12 118°,0.000
2,C1-C2-C3-N4 4°; C5-C6-C7-C8 131°; C6-C7-C8-C9 -61°; C7-C8-C9-C10 -49°; C8-C9-C11-C12 85°,0.010
3,C1-C2-C3-N4 1°; C5-C6-C7-C8 117°; C6-C7-C8-C9 -59°; C7-C8-C9-C10 177°; C8-C9-C11-C12 116°,0.021
4,C1-C2-C3-N4 -179°; C5-C6-C7-C8 107°; C6-C7-C8-C9 171°; C7-C8-C9-C10 174°; C8-C9-C11-C12 120°,0.039
5,C1-C2-C3-N4 -180°; C5-C6-C7-C8 -117°; C6-C7-C8-C9 56°; C7-C8-C9-C10 63°; C8-C9-C11-C12 118°,0.056

CCc1cccc(NC(=O)CC(N)=O)c1

conformer,shape,energy above the lowest (eV)
1,C1-C2-C3-C4 -95°; C6-C7-N8-C9 176°; C7-N8-C9-O10 2°; N8-C9-C11-C12 38°; C9-C11-C12-N13 128°; hydrogen bond N8-H···O14 1.93 Å,0.000
2,C1-C2-C3-C4 91°; C6-C7-N8-C9 -173°; C7-N8-C9-O10 -1°; N8-C9-C11-C12 -37°; C9-C11-C12-N13 -130°; hydrogen bond N8-H···O14 1.93 Å,0.000
3,C1-C2-C3-C4 89°; C6-C7-N8-C9 177°; C7-N8-C9-O10 0°; N8-C9-C11-C12 33°; C9-C11-C12-N13 135°; hydrogen bond N8-H···O14 1.90 Å,0.002
4,C1-C2-C3-C4 -90°; C6-C7-N8-C9 3°; C7-N8-C9-O10 -1°; N8-C9-C11-C12 -37°; C9-C11-C12-N13 -130°; hydrogen bond N8-H···O14 1.92 Å,0.006

O=C/C=C/[C@@H](O)C=O

conformer,shape,energy above the lowest (eV)
1,O1-C2-C3-C4 179°; C3-C4-C5-O6 -5°; C4-C5-O6-H13 125°; C4-C5-C7-O8 -126°; hydrogen bond O6-H···O8 2.04 Å,0.000
2,O1-C2-C3-C4 -178°; C3-C4-C5-O6 140°; C4-C5-O6-H13 123°; C4-C5-C7-O8 -122°; hydrogen bond O6-H···O8 2.04 Å,0.011
3,O1-C2-C3-C4 -1°; C3-C4-C5-O6 -3°; C4-C5-O6-H13 126°; C4-C5-C7-O8 -127°; hydrogen bond O6-H···O8 2.04 Å,0.045
4,O1-C2-C3-C4 -180°; C3-C4-C5-O6 -121°; C4-C5-O6-H13 119°; C4-C5-C7-O8 -119°; hydrogen bond O6-H···O8 2.05 Å,0.099
5,O1-C2-C3-C4 180°; C3-C4-C5-O6 -3°; C4-C5-O6-H13 -168°; C4-C5-C7-O8 87°,0.126

N#C[C@@H](CO)[C@@]1(OC(F)(F)F)OC[C@H](C(=O)NC2CC2)O1

conformer,shape,energy above the lowest (eV)
1,C2-C3-C4-O5 -159°; C3-C4-O5-H25 -64°; C2-C3-C6-O7 178°; C3-C6-O7-C8 -161°; C6-O7-C8-F9 80°; hydrogen bond O5-H···O7 2.17 Å,0.000
2,C2-C3-C4-O5 -60°; C3-C4-O5-H25 73°; C2-C3-C6-O7 175°; C3-C6-O7-C8 -160°; C6-O7-C8-F9 79°,0.001
3,C2-C3-C4-O5 -62°; C3-C4-O5-H25 72°; C2-C3-C6-O7 53°; C3-C6-O7-C8 87°; C6-O7-C8-F9 -166°,0.003
4,C2-C3-C4-O5 -160°; C3-C4-O5-H25 -60°; C2-C3-C6-O7 62°; C3-C6-O7-C8 53°; C6-O7-C8-F9 162°; hydrogen bond O5-H···O12 2.09 Å,0.034
5,C2-C3-C4-O5 64°; C3-C4-O5-H25 -62°; C2-C3-C6-O7 67°; C3-C6-O7-C8 94°; C6-O7-C8-F9 -49°,0.037